Enthalpies of homolysis of COP(=O)(OC)OCBr (computed, isolated molecules, 298.15 K, ±0.5 kcal/mol)

bond  radicals formed                           enthalpy of homolysis (kcal/mol)
C-Br  [CH2]OP(=O)(OC)OC + bromine atom, [Br]    68.9
C-O   COP([O])(=O)OC + [CH2]Br                  89.4
C-O   methyl radical, [CH3] + COP([O])(=O)OCBr  92.1
C-H   COP(=O)(OC)O[CH]Br + hydrogen atom, [H]   99.3
C-H   [CH2]OP(=O)(OC)OCBr + hydrogen atom, [H]  100.4
O-P   CO[P](=O)OC + [O]CBr                      109.4
O-P   methoxy radical, C[O] + CO[P](=O)OCBr     112.8